Calculated geometry of C[P@](CF)c1ccc(N)cc1OC(F)(F)F, C9H10F4NOP (isolated molecules, Å, at the energy minimum)

Rotational constants (GHz): 0.506, 0.438, 0.277

26
C9H10F4NOP
C 2.207 2.009 0.644
C -0.900 0.933 -2.234
C 0.323 -3.003 1.194
H 0.848 -3.387 0.321
F 1.396 1.939 1.703
H -1.722 -1.507 -0.039
H 0.961 2.028 -2.182
F -1.692 -1.139 2.472
H -2.606 -0.352 -1.998
F 3.452 2.091 1.072
C -0.372 -0.810 2.782
H -0.750 -3.110 1.048
H 0.620 -3.598 2.057
C 0.829 0.596 -0.605
C 0.353 1.263 -1.720
P 0.854 -1.271 1.487
F 1.908 3.147 0.009
H -1.002 2.469 -3.560
O 2.114 0.931 -0.153
C 0.129 -0.422 0.040
C -1.125 -0.737 -0.504
N -1.377 1.553 -3.381
H -0.326 0.265 2.951
H -2.375 1.521 -3.497
H -0.114 -1.331 3.705
C -1.634 -0.080 -1.609